Molecules relaxed and distorted, calculated positions (Å). Atoms in the order of the SMILES, hydrogens last

**ON1C=CC=CC1**

0.281 eV higher:
{"atoms": ["O", "N", "C", "C", "C", "C", "C", "H", "H", "H", "H", "H", "H", "H"],
 "positions": [[1.413, -0.247, 1.936], [0.805, -0.283, 0.652], [0.957, 0.913, -0.063], [0.17, 1.206, -1.113], [-0.833, 0.266, -1.431], [-1.215, -0.722, -0.609], [-0.547, -0.74, 0.76], [2.055, -0.887, 1.913], [1.777, 1.489, 0.317], [0.359, 2.092, -1.712], [-1.351, 0.313, -2.411], [-1.97, -1.453, -0.773], [-0.514, -1.736, 1.138], [-1.067, -0.16, 1.49]]}

Relaxed:
{"atoms": ["O", "N", "C", "C", "C", "C", "C", "H", "H", "H", "H", "H", "H", "H"],
 "positions": [[1.404, -0.205, 1.923], [0.831, -0.31, 0.623], [0.968, 0.905, -0.057], [0.173, 1.192, -1.102], [-0.871, 0.244, -1.46], [-1.202, -0.727, -0.597], [-0.546, -0.769, 0.758], [2.057, -0.909, 1.931], [1.799, 1.512, 0.262], [0.349, 2.082, -1.685], [-1.366, 0.328, -2.417], [-1.987, -1.436, -0.812], [-0.524, -1.779, 1.16], [-1.088, -0.129, 1.472]]}

**CO/C=C/c1cccc(-c2ccc(N)cc2)c1**

0.163 eV higher:
{"atoms": ["C", "O", "C", "C", "C", "C", "C", "C", "C", "C", "C", "C", "C", "N", "C", "C", "C", "H", "H", "H", "H", "H", "H", "H", "H", "H", "H", "H", "H", "H", "H", "H"],
 "positions": [[-4.73, 1.547, -2.867], [-3.808, 0.477, -2.937], [-2.695, 0.605, -2.183], [-2.354, 1.641, -1.404], [-1.113, 1.681, -0.621], [-0.57, 2.92, -0.267], [0.612, 2.992, 0.459], [1.273, 1.833, 0.844], [0.743, 0.579, 0.519], [1.425, -0.662, 0.938], [2.081, -0.751, 2.168], [2.722, -1.915, 2.563], [2.732, -3.037, 1.733], [3.322, -4.231, 2.155], [2.081, -2.959, 0.501], [1.441, -1.79, 0.115], [-0.452, 0.524, -0.2], [-5.563, 1.274, -3.507], [-5.081, 1.689, -1.843], [-4.279, 2.473, -3.226], [-2.064, -0.265, -2.29], [-2.979, 2.522, -1.359], [-1.074, 3.828, -0.572], [1.027, 3.957, 0.715], [2.208, 1.896, 1.383], [2.071, 0.097, 2.84], [3.209, -1.962, 3.53], [4.066, -4.113, 2.821], [3.596, -4.843, 1.405], [2.083, -3.902, -0.225], [0.966, -1.747, -0.857], [-0.896, -0.443, -0.397]]}

Relaxed:
{"atoms": ["C", "O", "C", "C", "C", "C", "C", "C", "C", "C", "C", "C", "C", "N", "C", "C", "C", "H", "H", "H", "H", "H", "H", "H", "H", "H", "H", "H", "H", "H", "H", "H"],
 "positions": [[-4.73, 1.547, -2.867], [-3.808, 0.477, -2.937], [-2.695, 0.605, -2.183], [-2.354, 1.641, -1.404], [-1.113, 1.681, -0.621], [-0.57, 2.92, -0.267], [0.612, 2.992, 0.459], [1.273, 1.833, 0.844], [0.743, 0.579, 0.519], [1.425, -0.662, 0.938], [2.081, -0.751, 2.168], [2.722, -1.915, 2.563], [2.732, -3.037, 1.733], [3.322, -4.231, 2.155], [2.081, -2.959, 0.501], [1.441, -1.79, 0.115], [-0.452, 0.524, -0.2], [-5.563, 1.274, -3.507], [-5.081, 1.689, -1.843], [-4.279, 2.473, -3.226], [-2.064, -0.265, -2.29], [-2.979, 2.522, -1.359], [-1.074, 3.828, -0.572], [1.027, 3.957, 0.715], [2.208, 1.896, 1.383], [2.071, 0.097, 2.84], [3.209, -1.962, 3.53], [4.066, -4.113, 2.821], [3.596, -4.843, 1.405], [2.083, -3.817, -0.159], [0.966, -1.747, -0.857], [-0.896, -0.443, -0.397]]}

**CSCN(C)C(=O)COc1ccccc1**

2.042 eV higher:
{"atoms": ["C", "S", "C", "N", "C", "C", "O", "C", "O", "C", "C", "C", "C", "C", "C", "H", "H", "H", "H", "H", "H", "H", "H", "H", "H", "H", "H", "H", "H", "H"],
 "positions": [[0.379, 0.131, 2.483], [-0.284, -1.521, 2.955], [-1.763, -1.586, 1.936], [-1.473, -1.487, 0.386], [-0.773, -2.53, -0.157], [-1.921, -0.36, -0.226], [-2.524, 0.556, 0.358], [-1.598, -0.259, -1.712], [-0.205, -0.386, -1.87], [0.691, 0.525, -1.507], [0.16, 1.816, -0.848], [1.18, 2.659, -0.377], [2.519, 2.371, -0.587], [2.905, 1.309, -1.175], [1.976, 0.382, -1.673], [1.223, 0.331, 3.129], [0.61, 0.19, 1.426], [-0.48, 0.886, 2.681], [-2.213, -2.544, 2.184], [-2.415, -0.802, 2.13], [-1.078, -3.473, 0.304], [0.344, -2.384, 0.053], [-0.86, -2.595, -1.268], [-2.03, -1.095, -2.233], [-1.951, 0.691, -2.03], [-0.774, 1.977, -0.685], [0.848, 3.523, 0.138], [3.224, 3.054, -0.142], [3.998, 1.021, -1.255], [2.304, -0.607, -2.099]]}

Relaxed:
{"atoms": ["C", "S", "C", "N", "C", "C", "O", "C", "O", "C", "C", "C", "C", "C", "C", "H", "H", "H", "H", "H", "H", "H", "H", "H", "H", "H", "H", "H", "H", "H"],
 "positions": [[0.324, 0.151, 2.477], [-0.237, -1.511, 2.885], [-1.736, -1.557, 1.875], [-1.489, -1.465, 0.452], [-0.723, -2.543, -0.147], [-1.937, -0.367, -0.213], [-2.621, 0.502, 0.309], [-1.572, -0.244, -1.693], [-0.192, -0.387, -1.966], [0.645, 0.577, -1.473], [0.216, 1.746, -0.851], [1.168, 2.657, -0.395], [2.524, 2.413, -0.55], [2.939, 1.237, -1.173], [2.008, 0.322, -1.633], [1.197, 0.35, 3.092], [0.607, 0.223, 1.429], [-0.452, 0.88, 2.7], [-2.211, -2.512, 2.103], [-2.398, -0.743, 2.149], [-1.06, -3.483, 0.288], [0.342, -2.433, 0.051], [-0.879, -2.578, -1.218], [-2.066, -1.025, -2.266], [-1.949, 0.722, -2.025], [-0.833, 1.948, -0.692], [0.833, 3.563, 0.091], [3.251, 3.126, -0.19], [3.992, 1.032, -1.299], [2.31, -0.595, -2.12]]}

**N#CCC(=O)CCC(=O)O**

Relaxed:
{"atoms": ["N", "C", "C", "C", "O", "C", "C", "C", "O", "O", "H", "H", "H", "H", "H", "H", "H"],
 "positions": [[0.764, 2.547, -2.762], [0.415, 2.396, -1.671], [0.001, 2.163, -0.29], [0.622, 0.903, 0.304], [1.03, 0.906, 1.439], [0.668, -0.334, -0.567], [0.392, -1.578, 0.254], [-0.999, -1.527, 0.821], [-1.768, -0.608, 0.676], [-1.305, -2.63, 1.52], [0.259, 3.013, 0.336], [-1.08, 2.018, -0.266], [-0.042, -0.24, -1.387], [1.665, -0.382, -1.01], [1.089, -1.659, 1.088], [0.492, -2.485, -0.341], [-2.203, -2.506, 1.854]]}

1.104 eV higher:
{"atoms": ["N", "C", "C", "C", "O", "C", "C", "C", "O", "O", "H", "H", "H", "H", "H", "H", "H"],
 "positions": [[0.784, 2.601, -2.726], [0.461, 2.407, -1.651], [0.047, 2.169, -0.312], [0.637, 0.904, 0.221], [1.025, 0.922, 1.501], [0.632, -0.265, -0.533], [0.384, -1.589, 0.238], [-0.977, -1.563, 0.835], [-1.78, -0.667, 0.662], [-1.329, -2.675, 1.489], [0.29, 3.036, 0.348], [-1.075, 2.014, -0.23], [-0.01, -0.275, -1.387], [1.657, -0.294, -1.063], [1.164, -1.611, 1.114], [0.544, -2.448, -0.389], [-2.213, -2.482, 1.875]]}